Computed conformers (gas phase, atoms numbered as in the SMILES, hydrogens last, ±0.1 kcal/mol)

C=CC[C@@](N)(C#N)C[Si](C)(C)C:

conformer: shape | ΔE (kcal/mol)
1: C1-C2-C3-C4 112°; C2-C3-C4-N5 -59°; C3-C4-N5-H18 178°; C3-C4-C8-Si9 -53°; C4-C8-Si9-C10 -163° | 0.00
2: C1-C2-C3-C4 -122°; C2-C3-C4-N5 -178°; C3-C4-N5-H18 61°; C3-C4-C8-Si9 76°; C4-C8-Si9-C10 -166° | 0.21
3: C1-C2-C3-C4 112°; C2-C3-C4-N5 -64°; C3-C4-N5-H18 174°; C3-C4-C8-Si9 53°; C4-C8-Si9-C10 -79° | 0.46
4: C1-C2-C3-C4 109°; C2-C3-C4-N5 -60°; C3-C4-N5-H18 -69°; C3-C4-C8-Si9 172°; C4-C8-Si9-C10 -79° | 0.64

O=C1OC[C@@H](c2ccc(C(F)(F)F)cc2)[C@H]1CO:

1: C4-C5-C6-C7 -145°; C8-C9-C10-F11 29°; C5-C16-C17-O18 -176°; C16-C17-O18-H29 -59°; hydrogen bond O18-H···O1 2.13 Å | 0.00
2: C4-C5-C6-C7 49°; C8-C9-C10-F11 22°; C5-C16-C17-O18 64°; C16-C17-O18-H29 84° | 1.28
3: C4-C5-C6-C7 32°; C8-C9-C10-F11 156°; C5-C16-C17-O18 74°; C16-C17-O18-H29 69°; hydrogen bond O18-H···O1 2.29 Å | 1.76
4: C4-C5-C6-C7 -134°; C8-C9-C10-F11 74°; C5-C16-C17-O18 61°; C16-C17-O18-H29 147° | 2.01
5: C4-C5-C6-C7 175°; C8-C9-C10-F11 -152°; C5-C16-C17-O18 180°; C16-C17-O18-H29 -47°; hydrogen bond O18-H···O1 2.18 Å | 2.98